Calculated positions (Å), relaxed positions (Å), forces (kJ/mol/Å, ±0.9) and work on the way back, half of force times distance (kJ/mol), a distorted molecule. Atoms in the order of the SMILES, hydrogens last

# COC/C=N/OC(=O)CCl

18
positions, relaxed positions, forces, work
C 0.181 -1.070 2.363 0.193 -1.190 2.377 361.5 -494.8 494.6 35.3
O -1.148 -0.847 2.453 -1.197 -0.911 2.344 -87.0 -96.5 -399.5 27.0
C -1.532 -1.020 1.033 -1.689 -0.826 1.027 -771.9 1317.3 697.3 186.3
C -1.222 0.358 0.297 -1.252 0.450 0.377 -324.5 296.4 604.2 42.7
N -0.462 0.427 -0.620 -0.516 0.384 -0.658 405.1 -75.6 -541.5 1.0
O -0.240 1.731 -1.115 -0.223 1.695 -1.110 -69.9 193.8 -59.0 -4.2
C 0.703 1.894 -2.221 0.744 1.738 -2.069 -9.8 -534.5 514.3 80.6
O 0.885 2.909 -2.748 0.970 2.784 -2.601 4.5 68.4 -87.7 -10.5
C 1.456 0.411 -2.118 1.490 0.465 -2.388 272.4 126.9 -683.5 100.3
Cl 2.747 -0.016 -0.875 2.559 0.032 -1.031 -185.1 66.9 -99.7 26.8
H 0.629 -2.164 1.970 0.404 -2.152 1.901 -190.3 198.5 64.6 20.4
H 0.491 -1.144 3.490 0.477 -1.234 3.424 6.4 39.7 -191.7 4.5
H 0.850 -0.472 1.862 0.775 -0.416 1.874 69.0 236.1 -126.2 3.3
H -2.673 -0.902 1.098 -2.775 -0.845 1.102 144.1 -105.5 -34.1 -10.4
H -1.216 -1.676 0.522 -1.358 -1.674 0.419 439.9 -917.6 -582.0 -2.2
H -1.494 1.555 0.720 -1.532 1.404 0.814 -6.7 -359.2 -53.7 24.7
H 0.817 -0.442 -2.531 0.819 -0.369 -2.555 84.1 119.4 151.9 2.6
H 2.162 0.628 -3.288 2.113 0.662 -3.251 -141.8 -80.0 331.8 8.3

Sum of the work: 536.3 kJ/mol. Energy above the relaxed shape: 561.9 kJ/mol